# Computed proton affinities (isolated molecules, 298.15 K, ±0.02 eV)

## O=[N+]([O-])c1ncc(F)cn1

ion formed,atom,proton affinity (eV)
O=[N+]([O-])c1ncc(F)c[nH+]1,N,8.432

## NC1C=C1C1CCC1

ion formed,atom,proton affinity (eV)
[NH3+]C1C=C1C1CCC1,N,9.803

## CC(=O)CC(=O)CCc1ccccc1

ion formed,atom,proton affinity (eV)
CC(=O)CC(=[OH+])CCc1ccccc1,O,9.289
CC(=[OH+])CC(=O)CCc1ccccc1,O,9.285

## CC(=O)c1nc(C2CC2)c[nH]1

ion formed,atom,proton affinity (eV)
CC(=O)c1[nH]cc(C2CC2)[nH+]1,N,9.747
CC(=[OH+])c1nc(C2CC2)c[nH]1,O,9.194